Bond dissociation enthalpy by substituent, computed (isolated molecules, 298.15 K, machine-learned potential, ±0.4 kcal/mol)

substituent: molecule, product, bond dissociation enthalpy (kcal/mol)
silyl: OCC[SiH2]C[SiH3], OCC[SiH2][CH][SiH3] + [H], 99.3
acetyl: CC(=O)C[SiH2]CCO, CC(=O)[CH][SiH2]CCO + [H], 96.0
propynyl: CC#CC[SiH2]CCO, CC#C[CH][SiH2]CCO + [H], 88.3
difluoromethyl: OCC[SiH2]CC(F)F, OCC[SiH2][CH]C(F)F + [H], 100.7
H: C[SiH2]CCO, [CH2][SiH2]CCO + [H], 101.2
phenyl: OCC[SiH2]Cc1ccccc1, OCC[SiH2][CH]c1ccccc1 + [H], 89.5
methylthio: CSC[SiH2]CCO, CS[CH][SiH2]CCO + [H], 89.6
oxiranyl: OCC[SiH2]CC1CO1, OCC[SiH2][CH]C1CO1 + [H], 98.8
acetamido: CC(=O)NC[SiH2]CCO, CC(=O)N[CH][SiH2]CCO + [H], 86.9

H: CSCC(O)O, CSCC([O])O + [H], 106.6
acetoxy: CSCC(O)(O)OC(C)=O, CSCC([O])(O)OC(C)=O + [H], 111.3
carbamoyl: CSCC(O)(O)C(N)=O, CSCC([O])(O)C(N)=O + [H], 105.6
acetamido: CSCC(O)(O)NC(C)=O, CSCC([O])(O)NC(C)=O + [H], 110.6
propynyl: CC#CC(O)(O)CSC, CC#CC([O])(O)CSC + [H], 109.2
trimethylsilyl: CSCC(O)(O)[Si](C)(C)C, CSCC([O])(O)[Si](C)(C)C + [H], 94.4
tert-butyl: CSCC(O)(O)C(C)(C)C, CSCC([O])(O)C(C)(C)C + [H], 106.0

tert-butyl: CC(C)(C)c1cccc2ccc(Cl)cc12, CC(C)(C)c1cccc2ccc(Cl)[c]c12 + [H], 109.6
bromo: Clc1ccc2cccc(Br)c2c1, Clc1[c]c2c(Br)cccc2cc1 + [H], 115.0
aminomethyl: NCc1cccc2ccc(Cl)cc12, NCc1cccc2ccc(Cl)[c]c12 + [H], 113.4
nitro: O=[N+]([O-])c1cccc2ccc(Cl)cc12, O=[N+]([O-])c1cccc2ccc(Cl)[c]c12 + [H], 113.8
acetamido: CC(=O)Nc1cccc2ccc(Cl)cc12, CC(=O)Nc1cccc2ccc(Cl)[c]c12 + [H], 111.7
hydroxymethyl: OCc1cccc2ccc(Cl)cc12, OCc1cccc2ccc(Cl)[c]c12 + [H], 114.4
trifluoromethyl: FC(F)(F)c1cccc2ccc(Cl)cc12, FC(F)(F)c1cccc2ccc(Cl)[c]c12 + [H], 114.9
benzyl: Clc1ccc2cccc(Cc3ccccc3)c2c1, Clc1[c]c2c(Cc3ccccc3)cccc2cc1 + [H], 113.7
cyano: N#Cc1cccc2ccc(Cl)cc12, N#Cc1cccc2ccc(Cl)[c]c12 + [H], 116.1
vinyl: C=Cc1cccc2ccc(Cl)cc12, C=Cc1cccc2ccc(Cl)[c]c12 + [H], 113.5
methylsulfonyl: CS(=O)(=O)c1cccc2ccc(Cl)cc12, CS(=O)(=O)c1cccc2ccc(Cl)[c]c12 + [H], 114.5
chloro: Clc1ccc2cccc(Cl)c2c1, Clc1[c]c2c(Cl)cccc2cc1 + [H], 115.3
formyl: O=Cc1cccc2ccc(Cl)cc12, O=Cc1cccc2ccc(Cl)[c]c12 + [H], 114.2
isopropyl: CC(C)c1cccc2ccc(Cl)cc12, CC(C)c1cccc2ccc(Cl)[c]c12 + [H], 113.0
cyclopropyl: Clc1ccc2cccc(C3CC3)c2c1, Clc1[c]c2c(C3CC3)cccc2cc1 + [H], 114.4
dimethylamino: CN(C)c1cccc2ccc(Cl)cc12, CN(C)c1cccc2ccc(Cl)[c]c12 + [H], 113.9
acetoxy: CC(=O)Oc1cccc2ccc(Cl)cc12, CC(=O)Oc1cccc2ccc(Cl)[c]c12 + [H], 114.9
carboxy: O=C(O)c1cccc2ccc(Cl)cc12, O=C(O)c1cccc2ccc(Cl)[c]c12 + [H], 113.9
methylthio: CSc1cccc2ccc(Cl)cc12, CSc1cccc2ccc(Cl)[c]c12 + [H], 114.7
phenyl: Clc1ccc2cccc(-c3ccccc3)c2c1, Clc1[c]c2c(-c3ccccc3)cccc2cc1 + [H], 115.0